Computed conformers of O=C(OC1CCNCC1)[C@H]1CCCCOC1 (gas phase, atoms numbered as in the SMILES, hydrogens last, machine-learned potential, ±0.4 kJ/mol)

conformer,shape,ΔE (kJ/mol)
1,O1-C2-O3-C4 -5°; C2-O3-C4-C5 -79°; O1-C2-C10-C11 -8°; O3 on C4 axial,0.0
2,O1-C2-O3-C4 -2°; C2-O3-C4-C5 156°; O1-C2-C10-C11 -33°; O3 on C4 equatorial,2.0
3,O1-C2-O3-C4 1°; C2-O3-C4-C5 -82°; O1-C2-C10-C11 -91°; O3 on C4 axial,5.7
4,O1-C2-O3-C4 0°; C2-O3-C4-C5 -81°; O1-C2-C10-C11 109°; O3 on C4 axial,9.1
5,O1-C2-O3-C4 -1°; C2-O3-C4-C5 -84°; O1-C2-C10-C11 152°; O3 on C4 axial,9.9